**Bond dissociation enthalpies (calculated, gas phase, 298.15 K, ±2 kJ/mol)**

CSc1nncn1CSc1cccc2c1CNCN2

bond: radicals formed, bond dissociation enthalpy (kJ/mol)
- C-H: CSc1nn[c]n1CSc1cccc2c1CNCN2 + [H], 497.4
- C-H: CSc1nncn1CSc1[c]ccc2c1CNCN2 + [H], 475.4
- C-H: CSc1nncn1CSc1cc[c]c2c1CNCN2 + [H], 473.9
- C-H: CSc1nncn1CSc1c[c]cc2c1CNCN2 + [H], 470.4
- C-H: [CH2]Sc1nncn1CSc1cccc2c1CNCN2 + [H], 404.3
- N-H: CSc1nncn1CSc1cccc2c1C[N]CN2 + [H], 403.4
- C-S: C[S] + [c]1nncn1CSc1cccc2c1CNCN2, 399.7
- C-H: CSc1nncn1[CH]Sc1cccc2c1CNCN2 + [H], 394.5
- C-S: CSc1nncn1C[S] + [c]1cccc2c1CNCN2, 390.0
- C-H: CSc1nncn1CSc1cccc2c1CN[CH]N2 + [H], 376.9
- N-H: CSc1nncn1CSc1cccc2c1CNC[N]2 + [H], 364.3
- C-H: CSc1nncn1CSc1cccc2c1[CH]NCN2 + [H], 340.0
- C-N: CSC1=NN=C[N]1 + [CH2]Sc1cccc2c1CNCN2, 311.4
- C-S: [CH3] + [S]c1nncn1CSc1cccc2c1CNCN2, 284.5
- C-S: [CH2]n1cnnc1SC + [S]c1cccc2c1CNCN2, 274.0

CSCC(=O)NCOC(C)=O

- N-H: CSCC(=O)[N]COC(C)=O + [H], 459.5
- C-H: [CH2]C(=O)OCNC(=O)CSC + [H], 412.6
- C-N: CSCC([NH])=O + [CH2]OC(C)=O, 412.3
- C-O: CSCC(=O)NC[O] + C[C]=O, 411.8
- C-N: CSC[C]=O + CC(=O)OC[NH], 411.4
- C-H: CSCC(=O)N[CH]OC(C)=O + [H], 404.9
- C-C: CSCC(=O)NCO[C]=O + [CH3], 393.1
- C-H: [CH2]SCC(=O)NCOC(C)=O + [H], 387.9
- C-H: CS[CH]C(=O)NCOC(C)=O + [H], 363.1
- C-O: [CH2]NC(=O)CSC + CC([O])=O, 349.8
- C-C: [CH2]SC + CC(=O)OCN[C]=O, 334.6
- C-S: [CH3] + CC(=O)OCNC(=O)C[S], 305.5
- C-S: C[S] + [CH2]C(=O)NCOC(C)=O, 286.7

CC(N)(C#N)CCN

- C-C: C[C](N)CCN + [C]#N, 469.6
- C-H: [CH2]C(N)(C#N)CCN + [H], 433.3
- N-H: CC([NH])(C#N)CCN + [H], 431.7
- C-H: CC(N)(C#N)[CH]CN + [H], 423.4
- N-H: CC(N)(C#N)CC[NH] + [H], 418.8
- C-H: CC(N)(C#N)C[CH]N + [H], 385.5
- C-N: [CH2]CC(C)(N)C#N + [NH2], 362.5
- C-C: [CH2]C(C)(N)C#N + [CH2]N, 358.8
- C-N: C[C](C#N)CCN + [NH2], 327.7
- C-C: C[C](N)C#N + [CH2]CN, 318.1
- C-C: [CH3] + N#C[C](N)CCN, 306.6

COC(=O)CS(N)(=O)=O

- N-H: COC(=O)CS([NH])(=O)=O + [H], 454.1
- C-O: C[O] + NS(=O)(=O)C[C]=O, 426.1
- C-H: [CH2]OC(=O)CS(N)(=O)=O + [H], 420.2
- C-H: COC(=O)[CH]S(N)(=O)=O + [H], 413.1
- C-C: CO[C]=O + [CH2]S(N)(=O)=O, 392.6
- C-O: [CH3] + NS(=O)(=O)CC([O])=O, 381.9
- N-S: COC(=O)C[S](=O)=O + [NH2], 335.1
- C-S: [CH2]C(=O)OC + N[S](=O)=O, 288.0